Proton affinities (calculated, gas phase, 298.15 K, ±2 kJ/mol)

3-isopropylpyridine, CC(C)c1cccnc1

| ion formed | atom | proton affinity (kJ/mol) |
| --- | --- | --- |
| CC(C)c1ccc[nH+]c1 | N | 950.1 |

3-ethylpyridine, CCc1cccnc1

| ion formed | atom | proton affinity (kJ/mol) |
| --- | --- | --- |
| CCc1ccc[nH+]c1 | N | 946.9 |

CCc1ncccc1O

| ion formed | atom | proton affinity (kJ/mol) |
| --- | --- | --- |
| CCc1[nH+]cccc1O | N | 958.4 |
| CCc1ncccc1[OH2+] | O | 735.4 |

2-dimethylaminopyridine, CN(C)c1ccccn1

| ion formed | atom | proton affinity (kJ/mol) |
| --- | --- | --- |
| CN(C)c1cccc[nH+]1 | N | 974.7 |
| C[NH+](C)c1ccccn1 | N | 933.5 |

3-dimethylaminopyridine, CN(C)c1cccnc1

| ion formed | atom | proton affinity (kJ/mol) |
| --- | --- | --- |
| CN(C)c1ccc[nH+]c1 | N | 975.6 |
| C[NH+](C)c1cccnc1 | N | 917.4 |

2-methoxymethylpyridine, COCc1ccccn1

| ion formed | atom | proton affinity (kJ/mol) |
| --- | --- | --- |
| COCc1cccc[nH+]1 | N | 965.2 |